A molecule relaxed and distorted, calculated positions (bohr). Atoms in the order of the SMILES, hydrogens last

**C=CCc1cccc(C(F)F)c1**

0.1732 hartree higher:
atom x y z
C1 -0.218 -2.179 4.889
C2 -2.946 -1.703 4.316
C3 -3.778 -1.138 1.804
C4 -1.351 -0.896 0.009
C5 -0.683 -2.664 -1.618
C6 1.818 -2.216 -3.171
C7 2.461 0.098 -3.478
C8 1.573 2.273 -1.926
C9 2.904 4.680 -2.294
F10 3.761 5.096 -4.423
F11 0.968 6.639 -1.675
C12 -0.392 1.368 -0.303
H13 1.114 -1.664 3.694
H14 0.132 -2.782 7.048
H15 -4.183 -2.404 5.625
H16 -4.898 0.364 1.661
H17 -4.874 -2.777 0.824
H18 -1.174 -4.604 -1.461
H19 2.079 -3.859 -4.454
H20 4.031 0.468 -5.009
H21 4.455 5.057 -0.942
H22 -1.144 3.243 0.772

Relaxed:
atom x y z
C1 -0.405 -2.206 5.050
C2 -2.780 -1.921 4.270
C3 -3.595 -1.197 1.642
C4 -1.450 -0.743 -0.163
C5 -0.460 -2.713 -1.604
C6 1.557 -2.300 -3.234
C7 2.613 0.094 -3.449
C8 1.634 2.072 -2.023
C9 2.801 4.651 -2.187
F10 3.756 5.061 -4.535
F11 1.043 6.471 -1.751
C12 -0.377 1.649 -0.381
H13 1.180 -1.923 3.793
H14 0.002 -2.735 6.979
H15 -4.309 -2.228 5.600
H16 -4.767 0.498 1.761
H17 -4.820 -2.686 0.900
H18 -1.279 -4.581 -1.447
H19 2.296 -3.840 -4.354
H20 4.162 0.433 -4.735
H21 4.333 4.946 -0.844
H22 -1.131 3.201 0.715